Bonds broken and formed, calculated (gas phase, 298.15 K, bond dissociation enthalpies in kJ/mol, ±1.7 kJ/mol)

C=C(C)C=CN + hydrogen chloride, Cl → C=C(C)Cl + C=CN; broken C-C in C=C(C)C=CN 481, Cl-H in hydrogen chloride, Cl 431; formed C-Cl in C=C(C)Cl 393, C-H in C=CN 472; ΔH 912 - 865 = 47 kJ/mol

C=C(C)C=CN(C)C + hydrogen bromide, Br → bromomethane, CBr + C=CC=CN(C)C; broken C-C in C=C(C)C=CN(C)C 387, Br-H in hydrogen bromide, Br 365; formed C-Br in bromomethane, CBr 294, C-H in C=CC=CN(C)C 426; ΔH 752 - 720 = 32 kJ/mol

C=CBr + chlorine, ClCl → C=C(Cl)Br + hydrogen chloride, Cl; broken C-H in C=CBr 453, Cl-Cl in chlorine, ClCl 242; formed C-Cl in C=C(Cl)Br 374, H-Cl in hydrogen chloride, Cl 431; ΔH 695 - 805 = -110 kJ/mol

propene, C=CC + chloromethane, CCl → methane, C + C=CCCl; broken H-C in propene, C=CC 366, C-Cl in chloromethane, CCl 350; formed H-C in methane, C 438, C-Cl in C=CCCl 290; ΔH 716 - 728 = -12 kJ/mol

acrylonitrile, C=CC#N + hydrogen peroxide, OO → C=C(O)C#N + water, O; broken C-H in acrylonitrile, C=CC#N 445, O-O in hydrogen peroxide, OO 210; formed C-O in C=C(O)C#N 429, H-O in water, O 496; ΔH 655 - 925 = -270 kJ/mol

acrylic acid, C=CC(=O)O + hydrogen, [H][H] → ethylene, C=C + formic acid, O=CO; broken C-C in acrylic acid, C=CC(=O)O 435, H-H in hydrogen, [H][H] 435; formed C-H in ethylene, C=C 462, C-H in formic acid, O=CO 412; ΔH 870 - 874 = -4 kJ/mol